Calculated positions (Å), relaxed positions (Å), forces (eV/Å, ±0.009) and work on the way back, half of force times distance (eV), distorted molecules. Atoms in the order of the SMILES, hydrogens last

ClCc1cccc(C2CCC2)c1

Cl1: at (1.88, 0.03, 3.90); relaxed (1.87, 0.01, 3.86); force (-0.10, 0.10, -0.27); work (0.00)
C2: at (0.72, 1.18, 3.09); relaxed (0.72, 1.17, 3.10); force (-0.80, -0.95, 0.22); work (0.01)
C3: at (-0.19, 0.48, 2.09); relaxed (-0.18, 0.49, 2.12); force (0.35, 0.48, 1.38); work (0.02)
C4: at (-1.42, -0.07, 2.54); relaxed (-1.40, -0.04, 2.54); force (0.71, 0.65, 0.08); work (0.02)
C5: at (-2.24, -0.67, 1.61); relaxed (-2.22, -0.69, 1.63); force (0.90, 0.20, 0.91); work (0.02)
C6: at (-1.80, -0.79, 0.31); relaxed (-1.83, -0.81, 0.30); force (-1.85, -1.13, -1.54); work (0.05)
C7: at (-0.62, -0.30, -0.15); relaxed (-0.61, -0.29, -0.14); force (1.59, 0.64, -0.49); work (0.01)
C8: at (-0.16, -0.47, -1.61); relaxed (-0.19, -0.44, -1.56); force (-0.42, 0.84, 2.67); work (0.09)
C9: at (0.31, 0.78, -2.37); relaxed (0.26, 0.80, -2.38); force (-4.16, 1.58, -1.33); work (0.13)
C10: at (1.24, -0.08, -3.09); relaxed (1.28, -0.11, -3.10); force (3.94, -1.50, -2.25); work (0.11)
C11: at (1.20, -1.09, -1.93); relaxed (1.19, -1.07, -1.91); force (0.04, -0.29, 0.38); work (0.00)
C12: at (0.21, 0.37, 0.78); relaxed (0.21, 0.36, 0.79); force (-0.15, -0.41, -0.65); work (0.00)
H13: at (1.31, 1.96, 2.67); relaxed (1.33, 1.93, 2.62); force (0.40, 0.33, -0.45); work (0.01)
H14: at (0.16, 1.59, 3.93); relaxed (0.16, 1.62, 3.92); force (-0.18, 0.06, -0.04); work (0.00)
H15: at (-1.71, 0.03, 3.59); relaxed (-1.70, 0.05, 3.58); force (0.14, -0.05, -0.42); work (0.00)
H16: at (-3.13, -1.11, 1.97); relaxed (-3.17, -1.09, 1.95); force (-0.88, -0.31, -0.06); work (0.02)
H17: at (-2.49, -1.31, -0.39); relaxed (-2.47, -1.32, -0.41); force (0.65, 0.36, 0.39); work (0.00)
H18: at (-0.99, -0.94, -2.09); relaxed (-0.96, -0.97, -2.12); force (-0.52, -0.63, -0.95); work (0.02)
H19: at (-0.51, 1.36, -2.99); relaxed (-0.49, 1.31, -2.97); force (1.55, -1.12, 1.06); work (0.05)
H20: at (0.73, 1.50, -1.73); relaxed (0.77, 1.52, -1.74); force (0.84, 0.72, 0.82); work (0.02)
H21: at (2.31, 0.30, -3.33); relaxed (2.26, 0.31, -3.35); force (-1.68, -0.36, 0.16); work (0.04)
H22: at (0.85, -0.55, -4.03); relaxed (0.85, -0.55, -4.00); force (0.10, 0.60, 0.77); work (0.01)
H23: at (1.22, -2.17, -2.06); relaxed (1.22, -2.14, -2.09); force (0.07, 0.12, -0.37); work (0.01)
H24: at (1.94, -0.84, -1.16); relaxed (1.92, -0.82, -1.14); force (-0.33, 0.06, -0.22); work (0.00)
H25: at (1.17, 0.76, 0.45); relaxed (1.16, 0.77, 0.48); force (-0.22, 0.00, 0.19); work (0.00)

Sum of the work: 0.63 eV. Energy above the relaxed shape: 0.62 eV

C=CCCC(=O)OO

C1: at (-0.71, 2.15, 0.04); relaxed (-0.68, 2.16, 0.05); force (7.87, -1.34, -1.23); work (0.11)
C2: at (0.57, 1.56, -0.45); relaxed (0.41, 1.53, -0.37); force (-11.89, -0.98, -0.43); work (0.95)
C3: at (0.37, 0.28, -1.23); relaxed (0.39, 0.36, -1.31); force (3.15, 1.92, -3.93); work (0.27)
C4: at (0.84, -1.01, -0.50); relaxed (0.81, -0.94, -0.60); force (0.53, 4.70, -2.35); work (0.27)
C5: at (-0.15, -1.26, 0.42); relaxed (-0.19, -1.30, 0.45); force (-6.94, -2.72, 4.27); work (0.26)
O6: at (-1.44, -1.46, 0.36); relaxed (-1.39, -1.40, 0.30); force (3.99, 1.15, -0.76); work (0.16)
O7: at (0.39, -1.47, 1.58); relaxed (0.40, -1.52, 1.63); force (0.90, -0.03, 2.42); work (0.07)
O8: at (-0.56, -1.80, 2.66); relaxed (-0.58, -1.89, 2.62); force (-1.92, 0.48, -3.30); work (0.06)
H9: at (-0.58, 2.95, 0.71); relaxed (-0.61, 2.99, 0.75); force (-0.37, 0.96, 0.72); work (0.04)
H10: at (-1.61, 1.87, -0.34); relaxed (-1.66, 1.87, -0.29); force (-2.24, -0.79, -0.94); work (0.03)
H11: at (1.40, 1.72, 0.01); relaxed (1.39, 1.83, 0.00); force (5.19, 1.36, 2.53); work (0.04)
H12: at (-0.62, 0.17, -1.74); relaxed (-0.61, 0.23, -1.71); force (0.92, 0.20, 0.79); work (0.02)
H13: at (1.22, 0.52, -2.19); relaxed (1.07, 0.53, -2.14); force (-2.34, -1.34, 2.20); work (0.22)
H14: at (1.78, -0.73, -0.06); relaxed (1.80, -0.84, -0.15); force (0.47, -0.82, 0.27); work (0.04)
H15: at (0.79, -1.75, -1.19); relaxed (0.84, -1.76, -1.32); force (0.71, -2.50, -2.13); work (0.17)
H16: at (-1.42, -1.74, 1.93); relaxed (-1.39, -1.84, 2.08); force (1.97, -0.24, 1.90); work (0.18)

Sum of the work: 2.88 eV. Energy above the relaxed shape: 3.14 eV

O=C(O)[C@@H]1C(=O)NC(=O)[C@H]1CCO

O1: at (0.70, -1.24, -1.96); relaxed (0.70, -1.24, -1.96); force (-0.02, 0.01, 0.01); work (0.00)
C2: at (-0.44, -1.00, -1.66); relaxed (-0.44, -1.00, -1.66); force (-0.20, -0.10, -0.01); work (0.00)
O3: at (-1.46, -1.40, -2.41); relaxed (-1.46, -1.40, -2.41); force (-0.05, -0.04, -0.10); work (0.00)
C4: at (-0.80, -0.26, -0.38); relaxed (-0.80, -0.26, -0.38); force (1.00, 0.47, -0.65); work (0.00)
C5: at (-2.02, 0.64, -0.54); relaxed (-2.02, 0.64, -0.54); force (0.09, 0.04, 0.00); work (0.00)
O6: at (-3.05, 0.34, -1.11); relaxed (-3.05, 0.34, -1.11); force (0.02, -0.01, 0.04); work (0.00)
N7: at (-1.75, 1.82, 0.08); relaxed (-1.75, 1.82, 0.08); force (0.12, -0.20, 0.12); work (0.00)
C8: at (-0.45, 1.92, 0.58); relaxed (-0.45, 1.92, 0.58); force (0.96, 0.03, -0.89); work (0.00)
O9: at (-0.03, 2.87, 1.18); relaxed (-0.03, 2.87, 1.18); force (-0.15, -0.04, 0.17); work (0.00)
C10: at (0.38, 0.68, 0.11); relaxed (0.29, 0.64, 0.21); force (-6.39, -2.15, 6.63); work (0.66)
C11: at (1.05, 0.07, 1.39); relaxed (1.05, 0.07, 1.39); force (0.48, 0.42, -1.08); work (0.00)
C12: at (1.87, -1.16, 1.02); relaxed (1.87, -1.16, 1.02); force (0.04, -0.01, 0.14); work (0.00)
O13: at (2.80, -0.89, 0.00); relaxed (2.80, -0.89, 0.00); force (0.01, 0.00, 0.01); work (0.00)
H14: at (-2.28, -1.00, -2.07); relaxed (-2.28, -1.00, -2.07); force (0.04, -0.02, -0.01); work (0.00)
H15: at (-1.09, -1.03, 0.34); relaxed (-1.09, -1.03, 0.34); force (0.24, 0.13, 0.13); work (0.00)
H16: at (-2.42, 2.57, 0.15); relaxed (-2.42, 2.57, 0.15); force (-0.01, 0.00, 0.07); work (0.00)
H17: at (1.01, 0.91, -0.57); relaxed (1.01, 0.91, -0.57); force (3.99, 1.39, -4.34); work (0.00)
H18: at (1.72, 0.85, 1.77); relaxed (1.72, 0.85, 1.77); force (0.07, -0.05, 0.10); work (0.00)
H19: at (0.36, -0.18, 2.20); relaxed (0.36, -0.18, 2.20); force (-0.23, 0.16, -0.31); work (0.00)
H20: at (1.21, -1.98, 0.73); relaxed (1.21, -1.98, 0.73); force (-0.01, 0.00, -0.01); work (0.00)
H21: at (2.43, -1.49, 1.89); relaxed (2.43, -1.49, 1.89); force (0.01, -0.03, 0.00); work (0.00)
H22: at (2.34, -1.01, -0.84); relaxed (2.34, -1.01, -0.84); force (-0.01, -0.01, -0.01); work (0.00)

Sum of the work: 0.66 eV. Energy above the relaxed shape: 0.57 eV

CSC[C@@H]1CO1

C1: at (2.19, 0.18, -0.43); relaxed (2.17, 0.16, -0.47); force (1.65, -1.33, -1.20); work (0.02)
S2: at (1.41, -1.51, -0.41); relaxed (1.39, -1.46, -0.38); force (-0.30, 1.50, 0.54); work (0.05)
C3: at (-0.36, -0.96, -0.46); relaxed (-0.35, -0.98, -0.46); force (0.79, -0.84, 1.04); work (0.01)
C4: at (-0.88, -0.11, 0.70); relaxed (-0.80, -0.15, 0.71); force (4.77, -4.72, 1.43); work (0.29)
C5: at (-1.87, 0.81, 0.52); relaxed (-1.92, 0.78, 0.58); force (-5.24, 1.61, 1.13); work (0.14)
O6: at (-0.55, 1.26, 0.62); relaxed (-0.57, 1.26, 0.59); force (0.56, 0.95, -0.29); work (0.00)
H7: at (1.95, 0.80, 0.40); relaxed (1.90, 0.78, 0.38); force (-0.36, 0.19, 0.58); work (0.00)
H8: at (3.32, 0.05, -0.49); relaxed (3.24, -0.01, -0.48); force (-1.53, -0.03, 0.22); work (0.06)
H9: at (1.89, 0.64, -1.37); relaxed (1.88, 0.67, -1.39); force (-0.12, 0.21, 0.13); work (0.00)
H10: at (-0.50, -0.49, -1.39); relaxed (-0.55, -0.46, -1.39); force (-0.25, 0.97, -1.13); work (0.02)
H11: at (-0.87, -1.91, -0.53); relaxed (-0.90, -1.93, -0.47); force (-0.37, -0.20, 0.26); work (0.02)
H12: at (-0.57, -0.61, 1.74); relaxed (-0.57, -0.55, 1.69); force (-1.14, 1.12, -2.10); work (0.09)
H13: at (-2.46, 0.91, -0.43); relaxed (-2.42, 0.87, -0.37); force (0.95, 0.09, 0.72); work (0.04)
H14: at (-2.50, 0.93, 1.46); relaxed (-2.50, 1.03, 1.46); force (0.59, 0.47, -1.33); work (0.02)

Sum of the work: 0.77 eV. Energy above the relaxed shape: 0.76 eV

C=C/C=C(/C(=O)C#N)c1ccc(C(F)(F)F)cc1

C1: at (1.34, -3.24, -1.77); relaxed (1.35, -3.33, -1.78); force (0.95, -4.49, 1.46); work (0.20)
C2: at (0.94, -2.20, -1.00); relaxed (0.89, -2.27, -1.11); force (-0.84, 0.98, -3.61); work (0.19)
C3: at (0.53, -2.32, 0.33); relaxed (0.61, -2.33, 0.31); force (0.14, 3.87, 1.62); work (-0.03)
C4: at (0.12, -1.18, 1.16); relaxed (0.16, -1.30, 1.05); force (1.50, -2.33, -9.80); work (0.71)
C5: at (-0.12, -1.51, 2.40); relaxed (-0.09, -1.47, 2.49); force (-1.35, 2.52, 8.79); work (0.43)
O6: at (-0.50, -0.58, 3.19); relaxed (-0.50, -0.59, 3.22); force (0.01, -1.35, -0.69); work (0.00)
C7: at (0.23, -2.73, 3.12); relaxed (0.18, -2.81, 3.05); force (-0.01, -2.60, -0.52); work (0.12)
N8: at (0.41, -3.81, 3.56); relaxed (0.39, -3.86, 3.49); force (-0.21, 2.13, -0.56); work (-0.03)
C9: at (-0.10, 0.19, 0.45); relaxed (-0.12, 0.05, 0.49); force (-3.23, -5.09, 2.37); work (0.44)
C10: at (-1.50, 0.53, -0.03); relaxed (-1.38, 0.35, -0.02); force (4.57, -16.32, 6.72); work (1.78)
C11: at (-1.61, 1.56, -0.56); relaxed (-1.64, 1.61, -0.55); force (-5.27, 16.97, -7.25); work (0.47)
C12: at (-0.56, 2.58, -0.48); relaxed (-0.63, 2.57, -0.57); force (-5.90, 0.51, -3.10); work (0.34)
C13: at (-1.00, 3.98, -1.17); relaxed (-0.89, 3.91, -1.19); force (6.91, -6.00, -0.02); work (0.59)
F14: at (-2.21, 4.20, -1.09); relaxed (-2.17, 4.28, -1.06); force (-4.25, 1.81, 0.44); work (-0.01)
F15: at (-0.17, 4.80, -0.67); relaxed (-0.14, 4.87, -0.65); force (0.49, 3.61, 1.90); work (0.15)
F16: at (-0.59, 3.93, -2.45); relaxed (-0.62, 3.90, -2.51); force (-0.98, -0.23, -1.16); work (0.05)
C17: at (0.60, 2.16, -0.08); relaxed (0.63, 2.28, -0.06); force (5.92, 9.70, -1.35); work (0.66)
C18: at (0.93, 1.00, 0.40); relaxed (0.88, 1.02, 0.47); force (2.26, -2.68, 2.42); work (0.00)
H19: at (1.56, -3.32, -2.85); relaxed (1.55, -3.28, -2.84); force (-0.25, 0.73, 0.98); work (0.02)
H20: at (1.52, -4.43, -1.22); relaxed (1.52, -4.28, -1.29); force (-0.63, 3.77, -1.48); work (0.33)
H21: at (0.73, -1.27, -1.64); relaxed (0.72, -1.33, -1.62); force (0.44, -0.98, 1.43); work (0.04)
H22: at (0.77, -3.26, 0.75); relaxed (0.79, -3.28, 0.80); force (-0.19, -0.93, 0.86); work (0.03)
H23: at (-2.15, -0.37, -0.08); relaxed (-2.16, -0.39, 0.00); force (0.04, 1.00, 0.38); work (0.00)
H24: at (-2.74, 1.99, -0.97); relaxed (-2.61, 1.85, -0.95); force (3.31, -1.49, 0.91); work (0.33)
H25: at (1.55, 3.04, -0.07); relaxed (1.40, 3.03, -0.07); force (-2.89, -2.41, -0.16); work (0.23)
H26: at (1.88, 0.92, 0.94); relaxed (1.86, 0.79, 0.88); force (-0.52, -0.69, -0.59); work (0.07)

Sum of the work: 7.10 eV. Energy above the relaxed shape: 6.92 eV